Calculated deprotonation enthalpy by substituent (gas phase, 298.15 K, machine-learned potential, ±2 kJ/mol):

| substituent | molecule | product | deprotonation enthalpy (kJ/mol) |
| --- | --- | --- | --- |
| cyano | CN(C)N(C#N)C(=O)O | CN(C)N(C#N)C(=O)[O-] | 1358 |
| acetamido | CC(=O)NN(C(=O)O)N(C)C | CC(=O)NN(C(=O)[O-])N(C)C | 1383 |
| chloromethyl | CN(C)N(CCl)C(=O)O | CN(C)N(CCl)C(=O)[O-] | 1386 |
| phenoxy | CN(C)N(Oc1ccccc1)C(=O)O | CN(C)N(Oc1ccccc1)C(=O)[O-] | 1396 |
| propargyl | C#CCN(C(=O)O)N(C)C | C#CCN(C(=O)[O-])N(C)C | 1421 |
| H | CN(C)NC(=O)O | CN(C)NC(=O)[O-] | 1436 |